Binding of pairs of molecules (calculated, isolated molecules, best geometry found, against the relaxed molecules far apart, from a machine-learned potential, ±0.004 eV)

pair: energy gained on contact (eV) | closest contact
CN(C)/C=C/S with ethylene oxide, C1CO1: 0.125 | H···O 2.38 Å
pyruvic acid, CC(=O)C(=O)O with methanol, CO: 0.367 | H···O 1.72 Å
C[C@@H](CO)N=O with hydrogen bromide, Br: 0.229 | N···H 1.95 Å
ethanol, CCO with hydrogen sulfide, S: 0.152 | O···H 2.15 Å
OB(O)C1CC1 with acetone, CC(C)=O: 0.298 | H···O 1.97 Å
bromomethane, CBr with dimethyl sulfone, CS(C)(=O)=O: 0.244 | H···O 2.27 Å
N#C[C@@H](N)CN with acetamide, CC(N)=O: 0.379 | N···H 2.04 Å
ethane, CC with ethylene, C=C: 0.051 | H···H 2.50 Å
C=C(O)CSC with hydrogen sulfide, S: 0.155 | O···H 2.37 Å
N=C(O)CCF with methanol, CO: 0.532 | H···O 1.76 Å
C=CC(C)=S with toluene, Cc1ccccc1: 0.231 | H···C 2.86 Å
CC(C)[C@@H](F)Cl with formamide, NC=O: 0.222 | H···O 2.31 Å

22
CN(C)/C=C/S and C1CO1, energy gained on contact 0.125 eV
C 0.466 2.002 -1.879
N 0.597 0.594 -1.594
C 1.885 0.232 -1.035
C -0.492 -0.018 -0.980
C -1.691 0.543 -0.754
S -3.099 -0.305 -0.122
H 0.345 2.604 -0.967
H 1.356 2.341 -2.404
H -0.397 2.170 -2.520
H 2.675 0.532 -1.721
H 1.933 -0.848 -0.906
H 2.070 0.710 -0.063
H -0.322 -1.052 -0.706
H -1.898 1.576 -0.995
H -2.455 -1.424 0.233
C 0.536 -1.635 2.224
C -0.764 -1.051 2.536
O -0.654 -2.146 1.619
H 1.198 -1.109 1.549
H 1.007 -2.304 2.931
H -1.244 -1.299 3.473
H -1.049 -0.113 2.079

16
CC(=O)C(=O)O and CO, energy gained on contact 0.367 eV
C -3.202 0.129 0.131
C -2.070 1.086 -0.084
O -2.186 2.283 -0.143
C -0.683 0.434 -0.225
O -0.543 -0.767 -0.110
O 0.277 1.297 -0.468
H -4.129 0.685 0.213
H -3.024 -0.457 1.032
H -3.250 -0.579 -0.695
H 1.121 0.788 -0.543
C 3.284 -0.772 0.301
O 2.209 -0.540 -0.601
H 3.667 -1.786 0.198
H 4.072 -0.072 0.044
H 2.983 -0.603 1.335
H 1.473 -1.126 -0.384

15
C[C@@H](CO)N=O and Br, energy gained on contact 0.229 eV
C 1.480 -0.989 0.400
C 0.005 -0.617 0.460
C -0.189 0.847 0.818
O -1.555 1.207 0.833
N -0.540 -0.822 -0.905
O -1.091 -1.879 -1.073
H 1.952 -0.760 1.354
H 1.603 -2.050 0.196
H 1.987 -0.420 -0.379
H -0.550 -1.265 1.138
H 0.379 1.472 0.124
H 0.211 1.010 1.818
H -1.774 1.606 -0.013
Br -1.139 1.978 -2.646
H -0.779 0.682 -2.126